Bonds broken and formed (computed, gas phase, 298.15 K, bond dissociation enthalpies in kJ/mol, ±2 kJ/mol)

O=Cc1ccccc1C1CC1 + CCl → Cc1ccccc1C=O + ClC1CC1: ΔH -1 kJ/mol
  broken: C-C in O=Cc1ccccc1C1CC1 465, C-Cl in CCl 350
  formed: C-C in Cc1ccccc1C=O 432, C-Cl in ClC1CC1 384

O=Cc1ccccc1Cc1ccccc1 + N → Nc1ccccc1C=O + Cc1ccccc1: ΔH -7 kJ/mol
  broken: C-C in O=Cc1ccccc1Cc1ccccc1 378, N-H in N 449
  formed: C-N in Nc1ccccc1C=O 459, C-H in Cc1ccccc1 375

O=[N+]([O-])c1ccccc1C1CC1 + BrBr → Br + O=[N+]([O-])c1cc(Br)ccc1C1CC1: ΔH -39 kJ/mol
  broken: H-C in O=[N+]([O-])c1ccccc1C1CC1 476, Br-Br in BrBr 192
  formed: H-Br in Br 365, C-Br in O=[N+]([O-])c1cc(Br)ccc1C1CC1 342